## Electron affinities of radicals (computed, gas phase, 298.15 K, ±0.5 kcal/mol)

radical: anion | electron affinity (kcal/mol)
[NH]CC(O)c1ccncc1: [NH-]CC(O)c1ccncc1 | 42.7
NCC([O])c1ccncc1: NCC([O-])c1ccncc1 | 61.7
CP(C)[CH]C(=O)C(O)[SiH3]: CP(C)[CH-]C(=O)C(O)[SiH3] | 58.4
CP(C)CC(=O)[C](O)[SiH3]: CP(C)CC(=O)[C-](O)[SiH3] | 47.1
C#C[CH]C(=O)C(=O)Cc1ccc(OC)cc1: C#C[CH-]C(=O)C(=O)Cc1ccc(OC)cc1 | 61.6
C#CCC(=O)C(=O)[CH]c1ccc(OC)cc1: C#CCC(=O)C(=O)[CH-]c1ccc(OC)cc1 | 58.6
[C]#CC=CCOC(C=C)S(C)(=O)=O: [C-]#CC=CCOC(C=C)S(C)(=O)=O | 84.8
C#CC=CCO[C](C=C)S(C)(=O)=O: C#CC=CCO[C-](C=C)S(C)(=O)=O | 47.1
C#CC=CCOC(C=C)S([CH2])(=O)=O: C#CC=CCOC(C=C)S([CH2-])(=O)=O | 55.3
[CH2]C(=O)C(N)C(=O)OCC(N)=O: [CH2-]C(=O)C(N)C(=O)OCC(N)=O | 66.4
CC(=O)[C](N)C(=O)OCC(N)=O: CC(=O)[C-](N)C(=O)OCC(N)=O | 53.2
CC(=O)C(N)C(=O)O[CH]C(N)=O: CC(=O)C(N)C(=O)O[CH-]C(N)=O | 48.2
CC(=O)C(N)C(=O)OCC([NH])=O: CC(=O)C(N)C(=O)OCC([NH-])=O | 80.2
[CH2]C(=O)OCNC(=O)OCO: [CH2-]C(=O)OCNC(=O)OCO | 52.6
CC(=O)OC[N]C(=O)OCO: CC(=O)OC[N-]C(=O)OCO | 78.0